# Computed geometry and vibrations of Cc1ccc(/C=C\CCF)cc1, C11H13F (isolated molecules, Å, at the energy minimum)

25
Cc1ccc(/C=C\CCF)cc1 C11H13F
C 0.7051 -1.5143 -3.7316
C 0.6359 -0.7194 -2.4585
C 0.7573 0.6706 -2.4767
C 0.7272 1.4049 -1.3000
C 0.5554 0.7767 -0.0624
C 0.5169 1.5972 1.1613
C -0.3274 1.4775 2.1934
C -1.4640 0.5122 2.3267
C -1.2846 -0.4641 3.4686
F -0.2137 -1.3133 3.2138
C 0.4541 -0.6159 -0.0404
C 0.4896 -1.3467 -1.2235
H 0.2689 -2.5026 -3.6007
H 0.1753 -1.0103 -4.5386
H 1.7401 -1.6469 -4.0497
H 0.8781 1.1826 -3.4232
H 0.8245 2.4824 -1.3374
H 1.2366 2.4079 1.1993
H -0.2093 2.1750 3.0161
H -1.6291 -0.0371 1.4015
H -2.3799 1.0728 2.5390
H -1.0698 0.0540 4.4036
H -2.1683 -1.0879 3.5951
H 0.3702 -1.1297 0.9067
H 0.4108 -2.4256 -1.1823

Frequencies (harmonic, cm-1): 20, 46, 64, 81, 118, 147, 226, 271, 324, 350, 412, 418, 431, 487, 551, 634, 652, 716, 753, 767, 826, 850, 862, 864, 926, 972, 994, 999, 1008, 1033, 1041, 1064, 1090, 1118, 1134, 1205, 1211, 1233, 1246, 1280, 1284, 1323, 1346, 1363, 1417, 1424, 1434, 1449, 1481, 1496, 1501, 1520, 1554, 1613, 1663, 1701, 3026, 3037, 3055, 3103, 3103, 3117, 3126, 3136, 3156, 3165, 3172, 3182, 3207
Zero-point energy: 5.739 eV
Entropy at 298.15 K (vibrations below 60 cm^-1 counted as 60): 454.9 J/(mol K)
Rotational constants (GHz): 1.908, 0.482, 0.409